Reaction enthalpies from bond strengths, computed (gas phase, 298.15 K, bond dissociation enthalpies in kJ/mol, from a machine-learned potential, ±1.7 kJ/mol)

CC=N + hydrogen bromide (Br) → CC(=N)Br + hydrogen ([H][H])
Broken: C-H in CC=N 397.1, Br-H in hydrogen bromide (Br) 364.7
Formed: C-Br in CC(=N)Br 300.8, H-H in hydrogen ([H][H]) 435.4
ΔH = 761.8 - 736.2 = 25.6 kJ/mol

COC(=O)C=N + hydrogen ([H][H]) → methane (C) + N=CC(=O)O
Broken: C-O in COC(=O)C=N 377.5, H-H in hydrogen ([H][H]) 435.4
Formed: C-H in methane (C) 438.0, O-H in N=CC(=O)O 468.5
ΔH = 812.9 - 906.5 = -93.6 kJ/mol

COC=N + methane (C) → dimethyl ether (COC) + C=N
Broken: O-C in COC=N 413.3, C-H in methane (C) 438.0
Formed: O-C in dimethyl ether (COC) 349.5, C-H in C=N 401.1
ΔH = 851.3 - 750.6 = 100.7 kJ/mol